Calculated proton affinities (gas phase, 298.15 K, ±0.02 eV)

**CCOC1CCSC1**

ion formed: atom | proton affinity (eV)
CCOC1CC[SH+]C1: S | 9.004
CC[OH+]C1CCSC1: O | 8.825

**COC(=O)CCc1cccc(F)c1**

COC(=[OH+])CCc1cccc(F)c1: O | 8.822
C[OH+]C(=O)CCc1cccc(F)c1: O | 8.115

**C=CCSC=CC**

C=CC[SH+]C=CC: S | 8.820

**C#Cc1cc(CN)cc(C(F)(F)F)n1**

C#Cc1cc(CN)cc(C(F)(F)F)[nH+]1: N | 9.507
C#Cc1cc(C[NH3+])cc(C(F)(F)F)n1: N | 9.027

**CC(=O)c1ccc2ccc(O)nc2c1**

CC(=O)c1ccc2ccc(O)[nH+]c2c1: N | 9.571
CC(=[OH+])c1ccc2ccc(O)nc2c1: O | 8.979
CC(=O)c1ccc2ccc([OH2+])nc2c1: O | 7.619

**OCc1nc(F)co1**

OCc1[nH+]c(F)co1: N | 8.986

**CC#CCC(=NO)OC(C)=O**

CC#CCC(=[NH+]O)OC(C)=O: N | 9.292
CC#CCC(=NO)OC(C)=[OH+]: O | 8.817

**CC(=O)n1ccc(O)c1**

CC(=[OH+])n1ccc(O)c1: O | 8.890
CC(=O)n1ccc([OH2+])c1: O | 7.712

**COCC(O)C(=O)CO**

C[OH+]CC(O)C(=O)CO: O | 8.761
COCC(O)C(=O)C[OH2+]: O | 8.732
COCC(O)C(=[OH+])CO: O | 8.689
COCC([OH2+])C(=O)CO: O | 8.620

**N#CC=NC(=O)Cc1ccc(N)cc1**

N#CC=NC(=O)Cc1ccc([NH3+])cc1: N | 9.133
N#CC=[NH+]C(=O)Cc1ccc(N)cc1: N | 8.847
N#CC=NC(=[OH+])Cc1ccc(N)cc1: O | 8.679
[NH+]#CC=NC(=O)Cc1ccc(N)cc1: N | 8.161